**Electron affinities of radicals (computed, gas phase, 298.15 K, ±1.8 kJ/mol)**

radical              anion                 electron affinity (kJ/mol)
C=N[CH]S(C)(=O)=O    C=N[CH-]S(C)(=O)=O    213
[CH2]S(=O)(=O)CN=C   C=NCS([CH2-])(=O)=O   224
CC=NC(=O)[CH][SiH3]  CC=NC(=O)[CH-][SiH3]  241
C=Cc1ncn(C[O])n1     C=Cc1ncn(C[O-])n1     299